**Proton affinities, calculated (gas phase, 298.15 K, ±3 kJ/mol)**

**COC(=O)C1CCCC(C(CCO)Cc2nnon2)C1**

ion formed,atom,proton affinity (kJ/mol)
COC(=[OH+])C1CCCC(C(CCO)Cc2nnon2)C1,O,860
COC(=O)C1CCCC(C(CCO)Cc2non[nH+]2)C1,N,860
C[OH+]C(=O)C1CCCC(C(CCO)Cc2nnon2)C1,O,835

**COC(=O)C1CCCCCC(N(C)C)N1**

ion formed,atom,proton affinity (kJ/mol)
COC(=O)C1CCCCCC([NH+](C)C)N1,N,996
COC(=O)C1CCCCCC(N(C)C)[NH2+]1,N,977